## Calculated bonds broken and formed (isolated molecules, 298.15 K, bond dissociation enthalpies in kcal/mol, machine-learned potential, ±0.6 kcal/mol)

CSCC(=O)c1cccc(Cl)c1 + CCl -> CSCC(=O)c1cccc(C)c1 + ClCl; broken C-Cl in CSCC(=O)c1cccc(Cl)c1 96.5, C-Cl in CCl 83.6; formed C-C in CSCC(=O)c1cccc(C)c1 103.4, Cl-Cl in ClCl 57.8; ΔH 180.1 - 161.2 = 18.9 kcal/mol

CSCC(=O)c1cccc(F)c1 + C -> CSCC(C)=O + Fc1ccccc1; broken C-C in CSCC(=O)c1cccc(F)c1 98.2, C-H in C 104.7; formed C-C in CSCC(C)=O 85.3, C-H in Fc1ccccc1 112.9; ΔH 202.9 - 198.2 = 4.7 kcal/mol

CSCC(=O)c1cccc(NC(C)=O)c1 + N -> CSCC(N)=O + CC(=O)Nc1ccccc1; broken C-C in CSCC(=O)c1cccc(NC(C)=O)c1 98.9, N-H in N 107.2; formed C-N in CSCC(N)=O 100.1, C-H in CC(=O)Nc1ccccc1 112.6; ΔH 206.1 - 212.7 = -6.6 kcal/mol